A relaxed molecule, calculated positions (pm). Atoms in no particular order

28
C13H14O
H -230.9 414.9 -78.3
C 294.3 -125.8 205.2
C -27.6 -112.6 -95.2
H -21.4 -148.3 -307.2
C 226.1 -173.5 316.7
C 229.9 -43.3 113.6
H -8.5 158.0 -219.7
C -175.5 213.0 -101.7
C -87.4 108.3 -162.2
H -84.7 382.8 -186.7
C -23.5 16.5 -61.4
C 27.8 -55.6 246.0
H -169.0 38.0 -353.8
H -266.8 1.0 -212.3
C -95.0 -128.9 -228.8
H 40.1 -174.4 423.8
H 276.5 -237.6 387.6
H -254.9 176.3 -37.4
H -166.2 -211.3 -230.8
C 93.1 -138.1 336.9
H -75.3 -26.6 259.7
H 16.9 -193.4 -39.2
O 33.6 76.4 47.0
C -163.2 343.8 -123.3
H 280.9 -4.9 26.5
C 97.2 -9.1 135.2
C -164.5 7.1 -249.5
H 397.8 -152.5 189.5

Bonds of each atom but hydrogen, with their lengths:
C2: C5 139.1, C6 139.1, H28 108.0
C3: C11 133.5, C15 150.5, H22 107.9
C5: C2 139.1, H17 108.1, C20 139.1
C6: C2 139.1, H25 108.0, C26 138.7
C8: C9 149.6, H18 108.6, C24 133.1
C9: H7 109.6, C8 149.6, C11 150.6, C27 154.3
C11: C3 133.5, C9 150.6, O23 136.4
C12: C20 139.0, H21 108.0, C26 138.8
C15: C3 150.5, H4 109.3, H19 108.9, C27 154.1
C20: C5 139.1, C12 139.0, H16 108.1
O23: C11 136.4, C26 138.3
C24: H1 108.0, C8 133.1, H10 108.2
C26: C6 138.7, C12 138.8, O23 138.3
C27: C9 154.3, H13 108.9, H14 109.0, C15 154.1

Double bonds: C3=C11, C8=C24
Aromatic bonds: C2:C5, C2:C6, C5:C20, C6:C26, C12:C20, C12:C26

SMILES: C=C[C@@H]1CCC=C1Oc1ccccc1

Atoms in the order of the SMILES: C24, C8, C9, C27, C15, C3, C11, O23, C26, C6, C2, C5, C20, C12